One bond to hydrogen stretched or pressed: calculated positions (Å) and forces (eV/Å, ±0.009); atoms in the order of the SMILES, hydrogens last

| molecule | bond | relaxed length (Å) | length (Å) | force on H, away from its neighbour (eV/Å) | energy above the relaxed shape (eV) |
| --- | --- | --- | --- | --- | --- |
| O=P(O)(O)OCc1cccs1 | C8–H16 | 1.080 | 0.952 | 6.694 | 0.380 |
| C=C[C@H](CO)C[C@H](C=C)CF | C10–H26 | 1.089 | 1.415 | -4.428 | 0.984 |
| O=C(CCO)/N=C/CO | C7–H15 | 1.092 | 1.004 | 3.694 | 0.148 |

**O=P(O)(O)OCc1cccs1**

| atom | x (Å) | y (Å) | z (Å) | Fx (eV/Å) | Fy (eV/Å) | Fz (eV/Å) |
| --- | --- | --- | --- | --- | --- | --- |
| O1 | 2.204 | -1.196 | 0.358 | -0.006 | 0.002 | -0.009 |
| P2 | 0.904 | -1.803 | 0.616 | 0.013 | 0.019 | -0.006 |
| O3 | 0.897 | -3.256 | 1.210 | -0.001 | -0.018 | 0.015 |
| O4 | -0.026 | -2.049 | -0.631 | -0.002 | 0.008 | -0.012 |
| O5 | 0.035 | -0.993 | 1.667 | -0.006 | 0.005 | 0.015 |
| C6 | 0.120 | 0.447 | 1.618 | 0.016 | -0.016 | -0.022 |
| C7 | -0.435 | 0.991 | 0.344 | -0.104 | 0.029 | -0.019 |
| C8 | 0.266 | 1.313 | -0.790 | -6.498 | 0.360 | 0.285 |
| C9 | -0.579 | 1.704 | -1.865 | -0.046 | -0.025 | 0.103 |
| C10 | -1.902 | 1.668 | -1.522 | -0.021 | 0.015 | -0.033 |
| S11 | -2.126 | 1.164 | 0.096 | -0.010 | -0.009 | 0.000 |
| H12 | 1.736 | -3.459 | 1.632 | -0.003 | 0.004 | -0.002 |
| H13 | -0.186 | -1.231 | -1.117 | -0.004 | -0.016 | 0.006 |
| H14 | 1.164 | 0.740 | 1.712 | -0.005 | 0.004 | 0.008 |
| H15 | -0.438 | 0.790 | 2.483 | -0.004 | -0.001 | 0.005 |
| H16 | 1.215 | 1.258 | -0.834 | 6.676 | -0.365 | -0.335 |
| H17 | -0.223 | 2.001 | -2.838 | 0.000 | 0.005 | -0.016 |
| H18 | -2.752 | 1.919 | -2.134 | 0.006 | -0.001 | 0.015 |

**C=C[C@H](CO)C[C@H](C=C)CF**

| atom | x (Å) | y (Å) | z (Å) | Fx (eV/Å) | Fy (eV/Å) | Fz (eV/Å) |
| --- | --- | --- | --- | --- | --- | --- |
| C1 | 1.969 | 1.796 | -0.417 | -0.022 | -0.002 | -0.015 |
| C2 | 0.965 | 1.143 | -1.006 | 0.018 | 0.040 | 0.000 |
| C3 | 0.692 | -0.321 | -0.849 | 0.029 | 0.002 | 0.041 |
| C4 | 1.090 | -1.050 | -2.131 | -0.011 | -0.013 | 0.000 |
| O5 | 2.474 | -0.951 | -2.406 | -0.028 | -0.023 | 0.011 |
| C6 | -0.780 | -0.585 | -0.536 | -0.087 | -0.043 | -0.056 |
| C7 | -1.245 | 0.050 | 0.776 | -0.124 | 0.220 | 0.285 |
| C8 | -0.522 | -0.531 | 1.954 | 0.017 | 0.005 | 0.005 |
| C9 | 0.172 | 0.181 | 2.839 | 0.012 | -0.010 | 0.001 |
| C10 | -2.737 | -0.155 | 0.970 | -1.245 | 1.866 | 2.753 |
| F11 | -3.440 | 0.390 | -0.096 | 0.155 | -0.106 | 0.429 |
| H12 | 2.637 | 1.289 | 0.266 | 0.009 | -0.005 | 0.008 |
| H13 | 2.137 | 2.850 | -0.593 | -0.005 | -0.016 | 0.003 |
| H14 | 0.305 | 1.681 | -1.682 | -0.003 | -0.002 | -0.002 |
| H15 | 1.316 | -0.710 | -0.040 | -0.003 | 0.004 | -0.004 |
| H16 | 0.876 | -2.114 | -2.031 | 0.005 | 0.006 | -0.005 |
| H17 | 0.495 | -0.665 | -2.968 | 0.007 | -0.003 | -0.003 |
| H18 | 2.715 | -0.023 | -2.334 | 0.009 | 0.027 | -0.003 |
| H19 | -1.399 | -0.205 | -1.352 | 0.006 | -0.003 | 0.003 |
| H20 | -0.949 | -1.665 | -0.486 | 0.005 | -0.010 | -0.005 |
| H21 | -1.056 | 1.126 | 0.743 | 0.014 | -0.013 | -0.007 |
| H22 | -0.584 | -1.610 | 2.069 | -0.005 | -0.010 | 0.001 |
| H23 | 0.672 | -0.291 | 3.673 | -0.008 | 0.005 | -0.008 |
| H24 | 0.261 | 1.256 | 2.746 | -0.003 | -0.001 | -0.006 |
| H25 | -2.983 | -1.218 | 1.016 | -0.162 | 0.134 | 0.236 |
| H26 | -3.187 | 0.482 | 2.151 | 1.423 | -2.051 | -3.658 |

**O=C(CCO)/N=C/CO**

| atom | x (Å) | y (Å) | z (Å) | Fx (eV/Å) | Fy (eV/Å) | Fz (eV/Å) |
| --- | --- | --- | --- | --- | --- | --- |
| O1 | 1.456 | -0.952 | 0.104 | 0.044 | -0.027 | 0.000 |
| C2 | 0.325 | -0.536 | 0.212 | -0.030 | 0.054 | -0.041 |
| C3 | -0.452 | -0.541 | 1.498 | -0.031 | -0.013 | 0.014 |
| C4 | 0.346 | -1.124 | 2.649 | -0.001 | 0.007 | 0.020 |
| O5 | 1.512 | -0.372 | 2.920 | 0.010 | -0.001 | -0.010 |
| N6 | -0.400 | -0.031 | -0.896 | -0.126 | -0.065 | 0.030 |
| C7 | 0.200 | 0.812 | -1.634 | -3.227 | -1.106 | -0.763 |
| C8 | -0.478 | 1.354 | -2.845 | -0.087 | -0.052 | -0.014 |
| O9 | -1.754 | 0.815 | -3.042 | 0.033 | 0.025 | -0.008 |
| H10 | -1.375 | -1.101 | 1.330 | 0.011 | 0.013 | 0.000 |
| H11 | -0.748 | 0.488 | 1.714 | 0.005 | -0.010 | -0.003 |
| H12 | -0.255 | -1.103 | 3.556 | 0.004 | -0.001 | -0.011 |
| H13 | 0.597 | -2.165 | 2.433 | 0.001 | -0.012 | -0.004 |
| H14 | 2.099 | -0.511 | 2.172 | -0.008 | 0.005 | 0.009 |
| H15 | 1.130 | 1.131 | -1.429 | 3.415 | 1.183 | 0.764 |
| H16 | -0.532 | 2.444 | -2.750 | -0.002 | 0.009 | -0.003 |
| H17 | 0.162 | 1.145 | -3.710 | -0.010 | 0.000 | 0.007 |
| H18 | -1.913 | 0.218 | -2.300 | 0.000 | -0.010 | 0.009 |